Conformers, computed (isolated molecules, atoms numbered as in the SMILES, hydrogens last, ±0.1 kcal/mol)

NS(=O)(=O)c1cccnc1/N=C\c1ccccc1:

conformer: shape | energy above the lowest (kcal/mol)
1: H19-N1-S2-O3 42°; N1-S2-C5-C6 126°; N9-C10-N11-C12 64°; N11-C12-C13-C14 37°; hydrogen bond N1-H···N11 2.27 Å | 0.00
2: H19-N1-S2-O3 -169°; N1-S2-C5-C6 -122°; N9-C10-N11-C12 -91°; N11-C12-C13-C14 -154° | 1.21
3: H19-N1-S2-O3 -164°; N1-S2-C5-C6 121°; N9-C10-N11-C12 62°; N11-C12-C13-C14 -145° | 2.11

NS(=O)(=O)c1ccn([C@@H](CS)c2nnno2)n1:

1: H18-N1-S2-O3 180°; N1-S2-C5-C6 129°; C7-N8-C9-C10 139°; N8-C9-C10-S11 -60°; C9-C10-S11-H25 76° | 0.00
2: H18-N1-S2-O3 49°; N1-S2-C5-C6 -130°; C7-N8-C9-C10 -72°; N8-C9-C10-S11 -176°; C9-C10-S11-H25 73° | 1.06
3: H18-N1-S2-O3 179°; N1-S2-C5-C6 127°; C7-N8-C9-C10 131°; N8-C9-C10-S11 180°; C9-C10-S11-H25 68° | 1.33
4: H18-N1-S2-O3 48°; N1-S2-C5-C6 156°; C7-N8-C9-C10 -60°; N8-C9-C10-S11 -61°; C9-C10-S11-H25 67° | 1.75
5: H18-N1-S2-O3 127°; N1-S2-C5-C6 7°; C7-N8-C9-C10 119°; N8-C9-C10-S11 -167°; C9-C10-S11-H25 -77° | 3.00

NS(=O)(=O)c1ccn[nH]1:

1: H10-N1-S2-O3 180°; N1-S2-C5-C6 79° | 0.00
2: H10-N1-S2-O3 -3°; N1-S2-C5-C6 80° | 0.20

NS(=O)(=O)c1ccnc(B(O)O)c1:

1: H14-N1-S2-O3 -131°; N1-S2-C5-C6 97°; N8-C9-B10-O11 0°; C9-B10-O11-H18 0°; C9-B10-O12-H19 -180°; hydrogen bond O11-H···N8 2.25 Å | 0.00
2: H14-N1-S2-O3 -180°; N1-S2-C5-C6 -97°; N8-C9-B10-O11 179°; C9-B10-O11-H18 180°; C9-B10-O12-H19 0°; hydrogen bond O12-H···N8 2.26 Å | 0.14

NS(=O)(=O)c1ccnc(C(=O)Nc2ncc[nH]2)n1:

1: H19-N1-S2-O3 -41°; N1-S2-C5-C6 -147°; N8-C9-C10-O11 178°; C9-C10-N12-C13 179°; C10-N12-C13-N14 -179°; hydrogen bond N17-H···O11 2.07 Å | 0.00
2: H19-N1-S2-O3 6°; N1-S2-C5-C6 -123°; N8-C9-C10-O11 2°; C9-C10-N12-C13 -180°; C10-N12-C13-N14 -180°; hydrogen bond N17-H···O11 2.07 Å | 1.99
3: H19-N1-S2-O3 130°; N1-S2-C5-C6 4°; N8-C9-C10-O11 1°; C9-C10-N12-C13 179°; C10-N12-C13-N14 -179°; hydrogen bond N17-H···O11 2.05 Å | 4.27
4: H19-N1-S2-O3 -132°; N1-S2-C5-C6 0°; N8-C9-C10-O11 -179°; C9-C10-N12-C13 -180°; C10-N12-C13-N14 180°; hydrogen bond N17-H···O11 2.06 Å | 4.68

NS(=O)(=O)c1ccnc(F)c1Br:

1: H13-N1-S2-O3 -48°; N1-S2-C5-C6 120° | 0.00
2: H13-N1-S2-O3 -8°; N1-S2-C5-C6 120° | 0.38
3: H13-N1-S2-O3 -131°; N1-S2-C5-C6 -1° | 2.58